Computed conformers (gas phase, atoms numbered as in the SMILES, hydrogens last, from a machine-learned potential, ±0.1 kcal/mol)

N#C[C@@H]1CCN[C@H]2CSCC[C@H]12:

| conformer | shape | relative energy (kcal/mol) |
| --- | --- | --- |
| 1 | differs in other angles | 0.00 |
| 2 | differs in other angles | 1.12 |
| 3 | differs in other angles | 1.36 |
| 4 | differs in other angles | 3.44 |
| 5 | differs in other angles | 4.82 |

Cc1ccccc1C(=O)Oc1[nH]cnc1C(C)(C)C:

| conformer | shape | relative energy (kcal/mol) |
| --- | --- | --- |
| 1 | C6-C7-C8-O9 -170°; C7-C8-O10-C11 180°; C8-O10-C11-N12 2°; N14-C15-C16-C17 175°; hydrogen bond N12-H···O9 2.02 Å | 0.00 |
| 2 | C6-C7-C8-O9 -177°; C7-C8-O10-C11 -180°; C8-O10-C11-N12 -1°; N14-C15-C16-C17 -120°; hydrogen bond N12-H···O9 2.05 Å | 0.24 |
| 3 | C6-C7-C8-O9 164°; C7-C8-O10-C11 -179°; C8-O10-C11-N12 -14°; N14-C15-C16-C17 5°; hydrogen bond N12-H···O9 2.06 Å | 0.39 |
| 4 | C6-C7-C8-O9 -25°; C7-C8-O10-C11 -176°; C8-O10-C11-N12 -22°; N14-C15-C16-C17 19°; hydrogen bond N12-H···O9 2.07 Å | 1.38 |

CP(C)[C@@H](N)C(=O)NCCl:

| conformer | shape | relative energy (kcal/mol) |
| --- | --- | --- |
| 1 | C1-P2-C4-N5 -86°; P2-C4-N5-H18 -37°; P2-C4-C6-O7 75°; C4-C6-N8-C9 173°; C6-N8-C9-Cl10 -92° | 0.00 |
| 2 | C1-P2-C4-N5 170°; P2-C4-N5-H18 -47°; P2-C4-C6-O7 85°; C4-C6-N8-C9 -175°; C6-N8-C9-Cl10 92° | 2.55 |
| 3 | C1-P2-C4-N5 87°; P2-C4-N5-H18 -155°; P2-C4-C6-O7 87°; C4-C6-N8-C9 168°; C6-N8-C9-Cl10 -87° | 2.80 |

C[Si](C)(C)[C@@H]1N[C@@H]1c1ccc(Cl)cc1:

| conformer | shape | relative energy (kcal/mol) |
| --- | --- | --- |
| 1 | C1-Si2-C5-N6 -89°; N6-C7-C8-C9 26° | 0.00 |
| 2 | C1-Si2-C5-N6 156°; N6-C7-C8-C9 32° | 1.50 |

SCc1nc(Cl)c[nH]1:

| conformer | shape | relative energy (kcal/mol) |
| --- | --- | --- |
| 1 | H9-S1-C2-C3 -65°; S1-C2-C3-N4 153° | 0.00 |
| 2 | H9-S1-C2-C3 -153°; S1-C2-C3-N4 -143° | 1.44 |

13
SCc1nc(Cl)c[nH]1 conformer 1, 0.00 kcal/mol
S 0.1292 2.4168 -1.4037
C 1.1325 0.9954 -0.8931
C 0.3833 -0.0239 -0.1062
N 0.6946 -1.3018 -0.0538
C -0.2090 -1.8408 0.8159
Cl -0.2000 -3.5061 1.1979
C -1.0761 -0.9006 1.2937
N -0.6749 0.2676 0.6884
H -0.6876 1.7416 -2.2201
H 1.9331 1.4277 -0.2928
H 1.5884 0.5135 -1.7525
H -1.9074 -0.9622 1.9691
H -1.1062 1.1730 0.7574

13
SCc1nc(Cl)c[nH]1 conformer 2, 1.44 kcal/mol
S -0.1124 -2.2145 1.4878
C -0.8490 -0.5570 1.2979
C -0.1222 0.2031 0.2447
N 0.1265 1.4945 0.2895
C 0.7502 1.7678 -0.8932
Cl 1.2743 3.3463 -1.2837
C 0.8924 0.6484 -1.6622
N 0.3192 -0.3520 -0.9125
H -1.2146 -2.8176 1.9420
H -0.7872 0.0049 2.2243
H -1.8957 -0.6778 1.0248
H 1.3406 0.4849 -2.6233
H 0.2778 -1.3310 -1.1362

CC(C)(C)N1CCN(C(C)(C)C)CC1:

| conformer | shape | relative energy (kcal/mol) |
| --- | --- | --- |
| 1 | C1-C2-N5-C6 -63°; C7-N8-C9-C10 175°; C2 on N5 equatorial; C9 on N8 equatorial | 0.00 |
| 2 | C1-C2-N5-C6 178°; C7-N8-C9-C10 -72° | 6.94 |
| 3 | C1-C2-N5-C6 73°; C7-N8-C9-C10 -178° | 7.60 |
| 4 | C1-C2-N5-C6 -164°; C7-N8-C9-C10 74° | 7.61 |